**Proton affinities (computed, isolated molecules, 298.15 K, from a machine-learned potential, ±1.8 kJ/mol)**

N=CC=CC1CO1

ion formed: atom, proton affinity (kJ/mol)
[NH2+]=CC=CC1CO1: N, 938.0

N=CC=CC=O

[NH2+]=CC=CC=O: N, 903.5
N=CC=CC=[OH+]: O, 806.4